## Enthalpies of homolysis (calculated, gas phase, 298.15 K, machine-learned potential, ±2 kJ/mol)

### CC1(c2ccc([N+](=O)[O-])cc2)OCCO1

| bond | radicals formed | enthalpy of homolysis (kJ/mol) |
| --- | --- | --- |
| C-C | [CH3] + O=[N+]([O-])c1ccc([C]2OCCO2)cc1 | 309.1 |
| C-N | CC1(c2cc[c]cc2)OCCO1 + O=[N+][O-] | 309.2 |
| C-H | CC1(c2ccc([N+](=O)[O-])cc2)O[CH]CO1 + [H] | 399.1 |
| C-C | C[C]1OCCO1 + O=[N+]([O-])c1cc[c]cc1 | 417.4 |
| C-H | [CH2]C1(c2ccc([N+](=O)[O-])cc2)OCCO1 + [H] | 438.5 |
| C-H | CC1(c2[c]cc([N+](=O)[O-])cc2)OCCO1 + [H] | 477.6 |
| C-H | CC1(c2c[c]c([N+](=O)[O-])cc2)OCCO1 + [H] | 482.7 |

### CC1(c2ccncc2)OCCO1

| bond | radicals formed | enthalpy of homolysis (kJ/mol) |
| --- | --- | --- |
| C-C | [CH3] + c1cc([C]2OCCO2)ccn1 | 319.7 |
| C-H | CC1(c2ccncc2)O[CH]CO1 + [H] | 399.1 |
| C-C | C[C]1OCCO1 + [c]1ccncc1 | 411.7 |
| C-H | [CH2]C1(c2ccncc2)OCCO1 + [H] | 438.2 |
| C-H | CC1(c2c[c]ncc2)OCCO1 + [H] | 448.8 |
| C-H | CC1(c2[c]cncc2)OCCO1 + [H] | 476.7 |

### CC1OCCO1

| bond | radicals formed | enthalpy of homolysis (kJ/mol) |
| --- | --- | --- |
| C-C | [CH3] + [CH]1OCCO1 | 369.9 |
| C-H | C[C]1OCCO1 + [H] | 390.8 |
| C-H | CC1O[CH]CO1 + [H] | 397.9 |
| C-H | [CH2]C1OCCO1 + [H] | 437.1 |

### COC1(C)OCCO1

| bond | radicals formed | enthalpy of homolysis (kJ/mol) |
| --- | --- | --- |
| C-O | [CH3] + CC1([O])OCCO1 | 365.4 |
| C-O | C[O] + C[C]1OCCO1 | 386.0 |
| C-C | CO[C]1OCCO1 + [CH3] | 387.2 |
| C-H | COC1(C)O[CH]CO1 + [H] | 399.3 |
| C-H | [CH2]OC1(C)OCCO1 + [H] | 405.9 |
| C-H | [CH2]C1(OC)OCCO1 + [H] | 438.2 |

### COCC1(C)OCCO1

| bond | radicals formed | enthalpy of homolysis (kJ/mol) |
| --- | --- | --- |
| C-C | [CH2]OC + C[C]1OCCO1 | 342.3 |
| C-O | [CH3] + CC1(C[O])OCCO1 | 347.8 |
| C-O | C[O] + [CH2]C1(C)OCCO1 | 362.4 |
| C-C | COC[C]1OCCO1 + [CH3] | 366.7 |
| C-H | COCC1(C)O[CH]CO1 + [H] | 397.9 |
| C-H | CO[CH]C1(C)OCCO1 + [H] | 401.2 |
| C-H | [CH2]OCC1(C)OCCO1 + [H] | 403.1 |
| C-H | [CH2]C1(COC)OCCO1 + [H] | 435.3 |

### CP(C)C1(C)OCCO1

| bond | radicals formed | enthalpy of homolysis (kJ/mol) |
| --- | --- | --- |
| C-P | C[P]C + C[C]1OCCO1 | 269.9 |
| C-P | [CH3] + C[P]C1(C)OCCO1 | 312.0 |
| C-C | CP(C)[C]1OCCO1 + [CH3] | 344.4 |
| C-H | CP(C)C1(C)O[CH]CO1 + [H] | 397.3 |
| C-H | [CH2]P(C)C1(C)OCCO1 + [H] | 405.4 |
| C-H | [CH2]C1(P(C)C)OCCO1 + [H] | 426.5 |

### CS(=O)C1(C)OCCO1

| bond | radicals formed | enthalpy of homolysis (kJ/mol) |
| --- | --- | --- |
| C-S | C[S]=O + C[C]1OCCO1 | 206.9 |
| C-S | [CH3] + CC1([S]=O)OCCO1 | 233.1 |
| C-C | CS(=O)[C]1OCCO1 + [CH3] | 368.8 |
| C-H | CS(=O)C1(C)O[CH]CO1 + [H] | 404.0 |
| C-H | [CH2]S(=O)C1(C)OCCO1 + [H] | 420.7 |
| C-H | [CH2]C1(S(C)=O)OCCO1 + [H] | 428.5 |

### CSC1(C)OCCO1

| bond | radicals formed | enthalpy of homolysis (kJ/mol) |
| --- | --- | --- |
| C-S | C[S] + C[C]1OCCO1 | 290.9 |
| C-S | [CH3] + CC1([S])OCCO1 | 314.6 |
| C-C | CS[C]1OCCO1 + [CH3] | 364.5 |
| C-H | [CH2]SC1(C)OCCO1 + [H] | 392.6 |
| C-H | CSC1(C)O[CH]CO1 + [H] | 402.2 |
| C-H | [CH2]C1(SC)OCCO1 + [H] | 431.2 |